## Calculated reaction thermochemistry (isolated molecules, 298.15 K, machine-learned potential, ±4 kJ/mol)

reaction                                                                          reaction enthalpy (kJ/mol)
COC1CCCC1 + ClCl -> COC1(Cl)CCCC1 + Cl                                            -153
COC1CCCC1 + ClCl -> COC1CCCC1Cl + Cl                                              -136
COCC1CCC(B(O)O)C1 + C -> CC1CCC(B(O)O)C1 + COC                                    42
COCC1CCC(B(O)O)C1 + ClCl -> COCC1CCC(B(O)O)C1Cl + Cl                              -125
COCC1CCC(B(O)O)C1 + ClCl -> COCC1CC(Cl)C(B(O)O)C1 + Cl                            -126
COCC1CCC(CN)C1 + ClCl -> COCC1CC(Cl)C(CN)C1 + Cl                                  -138
COCC1CCC(CN)C1 + C -> CN + COCC1CCC(C)C1                                          19
COCC1CCC(CN)C1 + ClCl -> NCC1CCC(COCCl)C1 + Cl                                    -137
COCC1CCC(CN)C1 + C -> CC1CCC(CN)C1 + COC                                          24
COCC1CCC(Cc2ccccc2)C1 + ClCl -> COC(Cl)C1CCC(Cc2ccccc2)C1 + Cl                    -148
COCC1CCC(Cc2ccccc2)C1 + C -> CC1CCC(Cc2ccccc2)C1 + COC                            25
COCC1CCC(Cc2ccccc2)C1 + ClCl -> COCC1CCC(Cc2cccc(Cl)c2)C1 + Cl                    -125
COCC1CCC(Cc2ccccc2)C1 + C -> COCC1CCC(C)C1 + Cc1ccccc1                            14
COCC1CCC(Cc2ccccc2)C1 + O[N+](=O)[O-] -> COCC1CCC(Cc2ccc([N+](=O)[O-])cc2)C1 + O  -132
COCC1CCC(Cc2ccccc2)C1 + ClCl -> COCC1(Cl)CCC(Cc2ccccc2)C1 + Cl                    -139
COCC1CCC(Cc2ccccc2)C1 + ClCl -> COCC1CCC(Cc2ccc(Cl)cc2)C1 + Cl                    -124
COCC1CCC(Cc2ccccc2)C1 + O[N+](=O)[O-] -> COCC1CCC(Cc2cccc([N+](=O)[O-])c2)C1 + O  -131
COCC1CCC(Oc2ccccc2)C1 + ClCl -> COCC1CC(Oc2ccccc2)CC1Cl + Cl                      -130
COCC1CCC(Oc2ccccc2)C1 + ClCl -> COCC1CCC(Oc2cccc(Cl)c2)C1 + Cl                    -121
COCC1CCC(Oc2ccccc2)C1 + ClCl -> COCC1CC(Cl)C(Oc2ccccc2)C1 + Cl                    -130
COCC1CCC(Oc2ccccc2)C1 + O[N+](=O)[O-] -> COCC1CCC(Oc2ccccc2[N+](=O)[O-])C1 + O    -105
COCC1CCC(Oc2ccccc2)C1 + O[N+](=O)[O-] -> COCC1CCC(Oc2cccc([N+](=O)[O-])c2)C1 + O  -130
COCC1CCC(Oc2ccccc2)C1 + ClCl -> COCC1CCC(Oc2ccccc2Cl)C1 + Cl                      -119
COCC1CCC(Oc2ccccc2)C1 + C -> CC1CCC(Oc2ccccc2)C1 + COC                            26
COCC1CCC(c2ccco2)C1 + O[N+](=O)[O-] -> COCC1CCC(c2ccc([N+](=O)[O-])o2)C1 + O      -113
COCC1CCC(c2ccco2)C1 + ClCl -> COCC1CCC(c2occc2Cl)C1 + Cl                          -111
COCC1CCC(c2ccco2)C1 + ClCl -> COCC1CCC(c2ccc(Cl)o2)C1 + Cl                        -112
COCC1CCC(c2ccco2)C1 + ClCl -> COCC1CCC(c2ccco2)C1Cl + Cl                          -133
COCC1CCC(c2ccco2)C1 + O[N+](=O)[O-] -> COCC1CCC(c2cc([N+](=O)[O-])co2)C1 + O      -119
COCC1CCC(c2ccco2)C1 + ClCl -> COCC1CCC(Cl)(c2ccco2)C1 + Cl                        -132
COCC1CCC(c2ccco2)C1 + C -> CC1CCC(c2ccco2)C1 + COC                                25